Enthalpies of homolysis of Nc1ccc(CC(=O)CC(O)CC(=O)O)cc1, computed (isolated molecules, 298.15 K, from a machine-learned potential, ±3 kJ/mol)

bond	radicals formed	enthalpy of homolysis (kJ/mol)
C-C	[CH2]c1ccc(N)cc1 + O=[C]CC(O)CC(=O)O	305
C-H	Nc1ccc([CH]C(=O)CC(O)CC(=O)O)cc1 + hydrogen atom, [H]	346
C-C	[CH2]C(=O)Cc1ccc(N)cc1 + O=C(O)C[CH]O	347
C-C	Nc1ccc(CC(=O)C[CH]O)cc1 + [CH2]C(=O)O	352
C-C	Nc1ccc(C[C]=O)cc1 + [CH2]C(O)CC(=O)O	364
N-H	[NH]c1ccc(CC(=O)CC(O)CC(=O)O)cc1 + hydrogen atom, [H]	378
C-H	Nc1ccc(CC(=O)C[C](O)CC(=O)O)cc1 + hydrogen atom, [H]	387
C-H	Nc1ccc(CC(=O)[CH]C(O)CC(=O)O)cc1 + hydrogen atom, [H]	390
C-C	[CH2]C(O)CC(=O)Cc1ccc(N)cc1 + O=[C]O	399
C-H	Nc1ccc(CC(=O)CC(O)[CH]C(=O)O)cc1 + hydrogen atom, [H]	402
C-O	Nc1ccc(CC(=O)C[CH]CC(=O)O)cc1 + hydroxyl radical, [OH]	406
C-C	Nc1cc[c]cc1 + [CH2]C(=O)CC(O)CC(=O)O	414
C-N	amino radical, [NH2] + O=C(O)CC(O)CC(=O)Cc1cc[c]cc1	441
C-O	Nc1ccc(CC(=O)CC(O)C[C]=O)cc1 + hydroxyl radical, [OH]	460
O-H	Nc1ccc(CC(=O)CC([O])CC(=O)O)cc1 + hydrogen atom, [H]	460
O-H	Nc1ccc(CC(=O)CC(O)CC([O])=O)cc1 + hydrogen atom, [H]	465
C-H	Nc1c[c]c(CC(=O)CC(O)CC(=O)O)cc1 + hydrogen atom, [H]	472
C-H	Nc1[c]cc(CC(=O)CC(O)CC(=O)O)cc1 + hydrogen atom, [H]	476